Conformers, calculated (isolated molecules, atoms numbered as in the SMILES, hydrogens last, machine-learned potential, ±0.1 kcal/mol)

**Cc1cc(COc2ccccc2C[C@@H]2CN(/C=N\O)CO2)cs1**

conformer	shape	relative energy (kcal/mol)
1	C3-C4-C5-O6 67°; C4-C5-O6-C7 -169°; C5-O6-C7-C8 -8°; C11-C12-C13-C14 86°; C12-C13-C14-C15 55°	0.00
2	C3-C4-C5-O6 -79°; C4-C5-O6-C7 -76°; C5-O6-C7-C8 -20°; C11-C12-C13-C14 84°; C12-C13-C14-C15 53°	0.37
3	C3-C4-C5-O6 78°; C4-C5-O6-C7 -159°; C5-O6-C7-C8 -14°; C11-C12-C13-C14 128°; C12-C13-C14-C15 -43°	1.32
4	C3-C4-C5-O6 -64°; C4-C5-O6-C7 -170°; C5-O6-C7-C8 -9°; C11-C12-C13-C14 90°; C12-C13-C14-C15 51°	1.52
5	C3-C4-C5-O6 -35°; C4-C5-O6-C7 -73°; C5-O6-C7-C8 2°; C11-C12-C13-C14 -84°; C12-C13-C14-C15 -67°	2.01

**C=CC[C@@H](C)OC(=O)CCCO**

conformer	shape	relative energy (kcal/mol)
1	C1-C2-C3-C4 122°; C2-C3-C4-C5 179°; C3-C4-O6-C7 149°; C4-O6-C7-O8 6°; O6-C7-C9-C10 82°; hydrogen bond O12-H···O8 2.09 Å	0.00
2	C1-C2-C3-C4 108°; C2-C3-C4-C5 65°; C3-C4-O6-C7 82°; C4-O6-C7-O8 -1°; O6-C7-C9-C10 143°; hydrogen bond O12-H···O8 1.86 Å	0.51
3	C1-C2-C3-C4 122°; C2-C3-C4-C5 -60°; C3-C4-O6-C7 80°; C4-O6-C7-O8 1°; O6-C7-C9-C10 161°	0.76
4	C1-C2-C3-C4 107°; C2-C3-C4-C5 63°; C3-C4-O6-C7 81°; C4-O6-C7-O8 2°; O6-C7-C9-C10 -169°	0.94
5	C1-C2-C3-C4 112°; C2-C3-C4-C5 64°; C3-C4-O6-C7 156°; C4-O6-C7-O8 0°; O6-C7-C9-C10 168°	1.13

**O=C(O[C@@H](Sc1nccnn1)c1ccc(O)nn1)c1cncnc1**

conformer	shape	relative energy (kcal/mol)
1	O1-C2-O3-C4 16°; C2-O3-C4-S5 140°; O3-C4-S5-C6 -70°; C4-S5-C6-N7 180°; O3-C4-C12-C13 78°	0.00
2	O1-C2-O3-C4 -3°; C2-O3-C4-S5 166°; O3-C4-S5-C6 -164°; C4-S5-C6-N7 -179°; O3-C4-C12-C13 127°	2.27
3	O1-C2-O3-C4 3°; C2-O3-C4-S5 91°; O3-C4-S5-C6 -160°; C4-S5-C6-N7 177°; O3-C4-C12-C13 127°	2.50
4	O1-C2-O3-C4 -2°; C2-O3-C4-S5 160°; O3-C4-S5-C6 -163°; C4-S5-C6-N7 0°; O3-C4-C12-C13 117°	3.94

**CC[C@@H](Br)c1ccc([N+](=O)[O-])cc1**

conformer	shape	relative energy (kcal/mol)
1	C1-C2-C3-Br4 176°; C2-C3-C5-C6 -58°; C7-C8-N9-O10 1°	0.00
2	C1-C2-C3-Br4 64°; C2-C3-C5-C6 -59°; C7-C8-N9-O10 1°	0.16
3	C1-C2-C3-Br4 -66°; C2-C3-C5-C6 93°; C7-C8-N9-O10 2°	1.04
4	C1-C2-C3-Br4 -60°; C2-C3-C5-C6 13°; C7-C8-N9-O10 -1°	2.73

**C=C(CO/C=C/C#CC)c1ccc(C#N)cc1**

conformer	shape	relative energy (kcal/mol)
1	C1-C2-C3-O4 128°; C2-C3-O4-C5 178°; C3-O4-C5-C6 1°; C1-C2-C10-C11 -29°	0.00
2	C1-C2-C3-O4 -102°; C2-C3-O4-C5 -179°; C3-O4-C5-C6 0°; C1-C2-C10-C11 152°	0.11
3	C1-C2-C3-O4 -142°; C2-C3-O4-C5 70°; C3-O4-C5-C6 2°; C1-C2-C10-C11 34°	0.22
4	C1-C2-C3-O4 -2°; C2-C3-O4-C5 179°; C3-O4-C5-C6 1°; C1-C2-C10-C11 37°	0.44
5	C1-C2-C3-O4 11°; C2-C3-O4-C5 80°; C3-O4-C5-C6 -5°; C1-C2-C10-C11 -33°	0.79

**CS(=O)(=O)[C@@H]1N[C@@H]1C(F)F**

conformer	shape	relative energy (kcal/mol)
1	C1-S2-C5-N6 146°; N6-C7-C8-F9 -157°	0.00
2	C1-S2-C5-N6 -62°; N6-C7-C8-F9 -156°	0.53
3	C1-S2-C5-N6 154°; N6-C7-C8-F9 -148°	0.68
4	C1-S2-C5-N6 -90°; N6-C7-C8-F9 -168°	0.85
5	C1-S2-C5-N6 -12°; N6-C7-C8-F9 102°	2.91